## Computed dissociation curves (gas phase, molecules kept rigid in the shapes that they have in contact, zero with the same shapes far apart, machine-learned potential, ±0.4 kJ/mol)

### Cl[C@@H]1COCO1 and acetaldehyde, CC=O, Cl···C

distance (Å): energy (kJ/mol)
2.94: -11.3
3.14: -19.8
3.34: -21.7
3.54: -20.6
3.74: -18.3
4.04: -14.5
4.34: -11.2
4.84: -7.2
5.34: -4.8
6.34: -2.3
7.34: -1.3
9.34: -0.5

### COC(=O)[SiH2]C and fluoromethane, CF, Si···F

2.82: -8.0
3.02: -15.1
3.22: -16.8
3.42: -15.8
3.62: -13.9
3.92: -10.6
4.22: -7.9
4.72: -4.8
5.22: -2.9
6.22: -1.2
7.22: -0.6
9.22: -0.2